## Conformers, computed (gas phase, atoms numbered as in the SMILES, hydrogens last, ±0.4 kJ/mol)

### CSC[Si](C)(C)OCCc1nnco1

| conformer | shape | energy above the lowest (kJ/mol) |
| --- | --- | --- |
| 1 | C1-S2-C3-Si4 56°; S2-C3-Si4-C5 148°; C3-Si4-O7-C8 65°; Si4-O7-C8-C9 -158°; O7-C8-C9-C10 72° | 0.0 |
| 2 | C1-S2-C3-Si4 178°; S2-C3-Si4-C5 -68°; C3-Si4-O7-C8 -69°; Si4-O7-C8-C9 138°; O7-C8-C9-C10 -64° | 0.5 |
| 3 | C1-S2-C3-Si4 177°; S2-C3-Si4-C5 -176°; C3-Si4-O7-C8 90°; Si4-O7-C8-C9 145°; O7-C8-C9-C10 -65° | 0.9 |
| 4 | C1-S2-C3-Si4 -177°; S2-C3-Si4-C5 64°; C3-Si4-O7-C8 88°; Si4-O7-C8-C9 145°; O7-C8-C9-C10 -66° | 0.9 |
| 5 | C1-S2-C3-Si4 93°; S2-C3-Si4-C5 -54°; C3-Si4-O7-C8 21°; Si4-O7-C8-C9 103°; O7-C8-C9-C10 -70° | 2.4 |

### CS(=O)(=O)[C@H]1NC[C@H](NO)C[C@H]1C(=O)N[C@@H]1CCCNCC1

| conformer | shape | energy above the lowest (kJ/mol) |
| --- | --- | --- |
| 1 | C1-S2-C5-N6 133°; C7-C8-N9-O10 65°; C8-N9-O10-H32 -121°; C11-C12-C13-O14 170°; C12-C13-N15-C16 177°; S2 on C5 axial; N9 on C8 axial; C13 on C12 equatorial | 0.0 |
| 2 | C1-S2-C5-N6 64°; C7-C8-N9-O10 72°; C8-N9-O10-H32 -130°; C11-C12-C13-O14 -41°; C12-C13-N15-C16 179°; S2 on C5 equatorial; N9 on C8 equatorial; C13 on C12 axial; hydrogen bond N15-H···O3 1.85 Å | 7.1 |
| 3 | C1-S2-C5-N6 -176°; C7-C8-N9-O10 56°; C8-N9-O10-H32 124°; C11-C12-C13-O14 -104°; C12-C13-N15-C16 169°; S2 on C5 equatorial; N9 on C8 equatorial; C13 on C12 axial; hydrogen bond N15-H···N6 2.14 Å | 8.6 |
| 4 | C1-S2-C5-N6 37°; C7-C8-N9-O10 76°; C8-N9-O10-H32 -133°; C11-C12-C13-O14 -139°; C12-C13-N15-C16 177°; S2 on C5 axial; N9 on C8 axial; C13 on C12 equatorial | 11.1 |
| 5 | C1-S2-C5-N6 179°; C7-C8-N9-O10 -53°; C8-N9-O10-H32 -127°; C11-C12-C13-O14 -99°; C12-C13-N15-C16 177°; S2 on C5 equatorial; N9 on C8 equatorial; C13 on C12 axial; hydrogen bond N15-H···N6 2.14 Å | 11.3 |